**Computed bond dissociation enthalpies (isolated molecules, 298.15 K, machine-learned potential, ±2 kJ/mol)**

CC=CC=CSC

bond: radicals formed | bond dissociation enthalpy (kJ/mol)
C-S: CC=CC=C[S] + methyl radical, [CH3] | 261.9
C-H: [CH2]C=CC=CSC + hydrogen atom, [H] | 335.3
C-S: [CH]=CC=CC + C[S] | 359.6
C-H: [CH2]SC=CC=CC + hydrogen atom, [H] | 391.8
C-H: CC=[C]C=CSC + hydrogen atom, [H] | 415.2
C-C: methyl radical, [CH3] + [CH]=CC=CSC | 423.0
C-H: CC=C[C]=CSC + hydrogen atom, [H] | 428.5
C-H: CC=CC=[C]SC + hydrogen atom, [H] | 432.2
C-H: C[C]=CC=CSC + hydrogen atom, [H] | 454.8
C-C: [CH]=CC + [CH]=CSC | 490.5

CN=C(CC(=O)O)OC

C-O: CN=C([O])CC(=O)O + methyl radical, [CH3] | 295.0
C-N: methyl radical, [CH3] + COC(=[N])CC(=O)O | 333.8
C-C: [CH2]C(=NC)OC + O=[C]O | 351.7
C-C: CN=[C]OC + [CH2]C(=O)O | 367.9
C-H: CN=C([CH]C(=O)O)OC + hydrogen atom, [H] | 370.6
C-H: [CH2]N=C(CC(=O)O)OC + hydrogen atom, [H] | 374.7
C-O: CN=[C]CC(=O)O + methoxy radical, C[O] | 397.2
C-H: [CH2]OC(CC(=O)O)=NC + hydrogen atom, [H] | 414.0
C-O: CN=C(C[C]=O)OC + hydroxyl radical, [OH] | 456.2
O-H: CN=C(CC([O])=O)OC + hydrogen atom, [H] | 459.3

c1cnc2c(c1)CCC2

C-H: [CH]1CCc2ncccc21 + hydrogen atom, [H] | 362.7
C-H: [CH]1CCc2cccnc21 + hydrogen atom, [H] | 367.3
C-H: [CH]1Cc2cccnc2C1 + hydrogen atom, [H] | 406.2
C-H: [c]1ccc2c(n1)CCC2 + hydrogen atom, [H] | 450.7
C-H: [c]1ccnc2c1CCC2 + hydrogen atom, [H] | 466.1
C-H: [c]1cnc2c(c1)CCC2 + hydrogen atom, [H] | 473.7

N#CC1CCC(N)C1

C-N: N#CC1C[CH]CC1 + amino radical, [NH2] | 354.2
C-H: N#C[C]1CCC(N)C1 + hydrogen atom, [H] | 370.3
C-H: N#CC1CC[C](N)C1 + hydrogen atom, [H] | 380.8
C-H: N#CC1C[CH]C(N)C1 + hydrogen atom, [H] | 410.9
C-H: N#CC1[CH]CC(N)C1 + hydrogen atom, [H] | 414.3
C-H: N#CC1[CH]C(N)CC1 + hydrogen atom, [H] | 416.6
N-H: N#CC1CCC([NH])C1 + hydrogen atom, [H] | 425.6
C-C: [C]#N + NC1C[CH]CC1 | 497.0

N#CCNC(=O)CN

C-H: N#C[CH]NC(=O)CN + hydrogen atom, [H] | 352.5
C-C: N#CCN[C]=O + [CH2]N | 354.3
C-N: [CH2]C(=O)NCC#N + amino radical, [NH2] | 355.6
C-H: N#CCNC(=O)[CH]N + hydrogen atom, [H] | 364.3
C-N: [CH2]C#N + [NH]C(=O)CN | 365.2
C-N: N#CC[NH] + NC[C]=O | 410.6
N-H: N#CCNC(=O)C[NH] + hydrogen atom, [H] | 419.3
C-C: [C]#N + [CH2]NC(=O)CN | 461.2
N-H: N#CC[N]C(=O)CN + hydrogen atom, [H] | 463.9

NCC1CCCC(O)N1

C-C: [CH2]N + OC1CCC[CH]N1 | 324.0
C-N: amino radical, [NH2] + [CH2]C1CCCC(O)N1 | 367.9
C-H: NC[C]1CCCC(O)N1 + hydrogen atom, [H] | 378.6
C-H: N[CH]C1CCCC(O)N1 + hydrogen atom, [H] | 385.4
C-H: NCC1CCC[C](O)N1 + hydrogen atom, [H] | 389.6
C-O: NCC1CCC[CH]N1 + hydroxyl radical, [OH] | 389.7
N-H: NCC1CCCC(O)[N]1 + hydrogen atom, [H] | 399.9
N-H: [NH]CC1CCCC(O)N1 + hydrogen atom, [H] | 416.8
C-H: NCC1C[CH]CC(O)N1 + hydrogen atom, [H] | 417.6
C-H: NCC1[CH]CCC(O)N1 + hydrogen atom, [H] | 422.1
C-H: NCC1CC[CH]C(O)N1 + hydrogen atom, [H] | 427.1
O-H: NCC1CCCC([O])N1 + hydrogen atom, [H] | 448.9

NC(=O)C1C=N1

C-C: N[C]=O + [CH]1C=N1 | 389.0
C-N: amino radical, [NH2] + O=[C]C1C=N1 | 420.1
C-H: NC(=O)C1[C]=N1 + hydrogen atom, [H] | 421.4
C-H: NC(=O)[C]1C=N1 + hydrogen atom, [H] | 430.5
N-H: [NH]C(=O)C1C=N1 + hydrogen atom, [H] | 471.2

CC(C)CC=CCC=O

C-C: [CH2]C=CCC(C)C + formyl radical, [CH]=O | 286.4
C-C: isopropyl radical, C[CH]C + [CH2]C=CCC=O | 308.0
C-H: CC(C)CC=C[CH]C=O + hydrogen atom, [H] | 332.3
C-H: CC(C)[CH]C=CCC=O + hydrogen atom, [H] | 358.8
C-C: methyl radical, [CH3] + C[CH]CC=CCC=O | 371.1
C-H: CC(C)CC=CC[C]=O + hydrogen atom, [H] | 371.6
C-C: [CH]=CCC(C)C + [CH2]C=O | 392.4
C-H: C[C](C)CC=CCC=O + hydrogen atom, [H] | 407.0
C-H: [CH2]C(C)CC=CCC=O + hydrogen atom, [H] | 424.4
C-C: [CH2]C(C)C + [CH]=CCC=O | 424.6
C-H: CC(C)C[C]=CCC=O + hydrogen atom, [H] | 452.8
C-H: CC(C)CC=[C]CC=O + hydrogen atom, [H] | 456.6